Reaction thermochemistry (computed, isolated molecules, 298.15 K, from a machine-learned potential, ±0.8 kcal/mol)

| reaction | type | heat of reaction (kcal/mol) |
| --- | --- | --- |
| CC(=O)N1CC(O)CCC1C(N)=O + C (methane) -> CC(=O)N1CC(O)CCC1C + NC=O (formamide) | exchange of groups with methane | 11.6 |
| CC(=O)N1CC(O)CCC1C(N)=O -> CC(=O)N1C=CCCC1C(N)=O + O (water) | loss of water | 6.0 |
| CC(=O)N1CC(O)CCC1C(N)=O -> CC(=O)N1CC(=O)CCC1C(N)=O + [H][H] (hydrogen) | loss of hydrogen from the alcohol | 17.6 |
| CC(=O)N1CC(O)CCC1C(N)=O + C (methane) -> CC (ethane) + NC(=O)C1CCC(O)CN1C=O | exchange of groups with methane | 7.4 |
| CC(=O)N1CC(O)CCC1C(N)=O -> CC(=O)N1CC=CCC1C(N)=O + O (water) | loss of water | 11.9 |
| CC(=O)N1CC(O)CCC1C(N)=O + ClCl (chlorine) -> CC(=O)N1CC(O)(Cl)CCC1C(N)=O + Cl (hydrogen chloride) | chlorination of a saturated carbon | -35.4 |
| CC(=O)N1CC(O)CCC1C(N)=O + O (water) -> CC(=O)N1CC(O)CCC1C(=O)O + N (ammonia) | hydrolysis of the C(=O)-N bond | 3.7 |
| CC(=O)N1CC(O)CCC1C(N)=O + ClCl (chlorine) -> NC(=O)C1CCC(O)CN1C(=O)CCl + Cl (hydrogen chloride) | chlorination of a saturated carbon | -24.0 |
| CC(=O)N1CC(OC(F)(F)F)COC1F + ClCl (chlorine) -> CC(=O)N1CC(OC(F)(F)F)COC1(F)Cl + Cl (hydrogen chloride) | chlorination of a saturated carbon | -25.7 |
| CC(=O)N1CC(OC(F)(F)F)COC1F + C (methane) -> CC (ethane) + O=CN1CC(OC(F)(F)F)COC1F | exchange of groups with methane | 7.6 |
| CC(=O)N1CC(OC(F)(F)F)COC1F + ClCl (chlorine) -> CC(=O)N1CC(OC(F)(F)F)C(Cl)OC1F + Cl (hydrogen chloride) | chlorination of a saturated carbon | -27.6 |